Conformers, computed (isolated molecules, atoms numbered as in the SMILES, hydrogens last, machine-learned potential, ±0.4 kJ/mol)

**FC(F)[C@@H]1C[C@H]2CCCN[C@@]23CCCC[C@H]13**

{"conformer": "1", "shape": "F1-C2-C4-C5 -58°; C5 on C6 equatorial; C12 on C11 axial; C16 on C11 equatorial; N10 on C11 axial; C6 on C11 equatorial; C4 on C16 equatorial", "delta_e_kj_per_mol": 0.0}
{"conformer": "2", "shape": "F1-C2-C4-C5 -58°", "delta_e_kj_per_mol": 6.5}
{"conformer": "3", "shape": "F1-C2-C4-C5 75°", "delta_e_kj_per_mol": 16.9}
{"conformer": "4", "shape": "F1-C2-C4-C5 -62°", "delta_e_kj_per_mol": 19.0}
{"conformer": "5", "shape": "F1-C2-C4-C5 64°", "delta_e_kj_per_mol": 21.3}

**FC(F)[C@@H]1C[C@@H]2CNCC[C@H]21**

{"conformer": "1", "shape": "F1-C2-C4-C5 52°; C5 on C6 equatorial; C4 on C11 equatorial", "delta_e_kj_per_mol": 0.0}
{"conformer": "2", "shape": "F1-C2-C4-C5 -70°", "delta_e_kj_per_mol": 16.5}
{"conformer": "3", "shape": "F1-C2-C4-C5 -67°", "delta_e_kj_per_mol": 17.5}

**FC(F)[C@@H]1C[C@H]2CNCC[C@@H]21**

{"conformer": "1", "shape": "F1-C2-C4-C5 171°; C5 on C6 equatorial; C4 on C11 equatorial", "delta_e_kj_per_mol": 0.0}
{"conformer": "2", "shape": "F1-C2-C4-C5 -70°; C5 on C6 equatorial; C4 on C11 equatorial", "delta_e_kj_per_mol": 4.9}
{"conformer": "3", "shape": "F1-C2-C4-C5 47°; C5 on C6 equatorial; C4 on C11 equatorial", "delta_e_kj_per_mol": 5.3}
{"conformer": "4", "shape": "F1-C2-C4-C5 171°", "delta_e_kj_per_mol": 17.0}
{"conformer": "5", "shape": "F1-C2-C4-C5 -72°", "delta_e_kj_per_mol": 18.0}

**FC(F)[C@@H]1C[C@@H]2NCCC[C@H]2O[C@H]1Cl**

{"conformer": "1", "shape": "F1-C2-C4-C5 -56°; C2 on C4 equatorial; N7 on C6 equatorial; C10 on C11 equatorial; Cl14 on C13 equatorial; C5 on C6 equatorial; O12 on C11 equatorial", "delta_e_kj_per_mol": 0.0}
{"conformer": "2", "shape": "F1-C2-C4-C5 -166°; C2 on C4 equatorial; N7 on C6 equatorial; C10 on C11 equatorial; Cl14 on C13 equatorial; C5 on C6 equatorial; O12 on C11 equatorial", "delta_e_kj_per_mol": 13.1}
{"conformer": "3", "shape": "F1-C2-C4-C5 -60°", "delta_e_kj_per_mol": 15.0}
{"conformer": "4", "shape": "F1-C2-C4-C5 55°", "delta_e_kj_per_mol": 17.8}
{"conformer": "5", "shape": "F1-C2-C4-C5 -57°", "delta_e_kj_per_mol": 27.2}

**FC(F)[C@@H]1C[C@@H]2OCC[C@@H]21**

{"conformer": "1", "shape": "F1-C2-C4-C5 48°", "delta_e_kj_per_mol": 0.0}
{"conformer": "2", "shape": "F1-C2-C4-C5 170°", "delta_e_kj_per_mol": 7.4}

**FC(F)[C@@H]1C[C@H]2OCC[C@@H]21**

{"conformer": "1", "shape": "F1-C2-C4-C5 170°", "delta_e_kj_per_mol": 0.0}
{"conformer": "2", "shape": "F1-C2-C4-C5 -68°", "delta_e_kj_per_mol": 2.8}